Reaction enthalpies from bond strengths (calculated, isolated molecules, 298.15 K, bond dissociation enthalpies in kcal/mol, from a machine-learned potential, ±0.5 kcal/mol)

C=CCCC(=O)OC(C=C)CCl + O (water) → C=CCCC(=O)OC(C=C)CO + Cl (hydrogen chloride)
Broken: C-Cl in C=CCCC(=O)OC(C=C)CCl 85.1, O-H in O (water) 118.6
Formed: C-O in C=CCCC(=O)OC(C=C)CO 95.8, Cl-H in Cl (hydrogen chloride) 103.0
ΔH = 203.7 - 198.8 = 4.9 kcal/mol

C=CCCC(=O)OCC=C + OO (hydrogen peroxide) → C=CCOC(=O)CCO + C=CO (vinyl alcohol)
Broken: C-C in C=CCCC(=O)OCC=C 100.4, O-O in OO (hydrogen peroxide) 50.1
Formed: C-O in C=CCOC(=O)CCO 96.3, C-O in C=CO (vinyl alcohol) 109.7
ΔH = 150.5 - 206.0 = -55.5 kcal/mol

C=CCOC(=O)CB(O)O + CCl (chloromethane) → C=CC(C)OC(=O)CB(O)O + Cl (hydrogen chloride)
Broken: C-H in C=CCOC(=O)CB(O)O 84.2, C-Cl in CCl (chloromethane) 83.6
Formed: C-C in C=CC(C)OC(=O)CB(O)O 76.0, H-Cl in Cl (hydrogen chloride) 103.0
ΔH = 167.8 - 179.0 = -11.2 kcal/mol

C=CCOC(=O)CC#CC + OO (hydrogen peroxide) → CC#CCC(=O)OO + C=CCO (allyl alcohol)
Broken: O-C in C=CCOC(=O)CC#CC 73.6, O-O in OO (hydrogen peroxide) 50.1
Formed: O-O in CC#CCC(=O)OO 44.9, C-O in C=CCO (allyl alcohol) 79.2
ΔH = 123.7 - 124.1 = -0.4 kcal/mol